Calculated conformers of Cc1oc(N(C)c2cc[nH]c2)nc1F (isolated molecules, atoms numbered as in the SMILES, hydrogens last, from a machine-learned potential, ±0.1 kcal/mol):

{"conformer": "1", "shape": "O3-C4-N5-C6 1°; C4-N5-C7-C8 174°", "energy_above_the_lowest_kcal_per_mol": 0.00}
{"conformer": "2", "shape": "O3-C4-N5-C6 178°; C4-N5-C7-C8 168°", "energy_above_the_lowest_kcal_per_mol": 0.55}
{"conformer": "3", "shape": "O3-C4-N5-C6 179°; C4-N5-C7-C8 159°", "energy_above_the_lowest_kcal_per_mol": 0.60}
{"conformer": "4", "shape": "O3-C4-N5-C6 1°; C4-N5-C7-C8 10°", "energy_above_the_lowest_kcal_per_mol": 1.19}